**Geometry and vibrations of CC#C[C@H]1N[C@H]1[S@](C)=O, C6H9NOS (calculated, isolated molecules, Å, at the energy minimum)**

18
CC#C[C@H]1N[C@H]1[S@](C)=O
C -0.4610 -1.6208 -0.7273
C 1.6285 -0.0321 -0.3944
H -2.5306 -1.9574 -0.5893
S -0.0398 2.1751 0.4642
O -0.9152 1.8601 -0.6906
H 0.2125 1.2373 2.6314
H -0.6352 0.1164 1.5101
H 2.3439 1.7594 0.7333
H -1.7563 -2.6916 -1.9928
N 1.8324 1.1404 -1.2753
H -1.5351 -3.4042 -0.3942
C 1.5376 1.3582 0.1309
C -1.6317 -2.4652 -0.9357
H 2.5496 -0.5581 -0.1802
C 0.4764 -0.8803 -0.5594
H 0.9552 1.2865 -1.7812
H -1.4919 1.5314 2.2023
C -0.5394 1.1449 1.8482

Frequencies (harmonic, cm-1): 21, 65, 76, 140, 188, 199, 226, 276, 308, 328, 390, 443, 505, 566, 640, 697, 767, 840, 889, 948, 974, 1054, 1057, 1061, 1087, 1116, 1124, 1210, 1242, 1310, 1326, 1340, 1411, 1421, 1453, 1476, 1489, 1492, 2318, 3043, 3048, 3122, 3126, 3146, 3147, 3157, 3166, 3404
Zero-point energy: 88.4 kcal/mol
Entropy at 298.15 K (vibrations below 60 cm^-1 counted as 60): 424.9 J/(mol K)
Rotational constants (GHz): 1.967, 1.044, 0.851